## Tautomeric equilibria (calculated, isolated molecules, 298.15 K, from a machine-learned potential, ±1.7 kJ/mol)

{"tautomer_a": "NCC=CC(O)=CCl", "tautomer_b": "NCC=CC(=O)CCl", "delta_h_a_to_b_kj_per_mol": -23.3, "delta_g_a_to_b_kj_per_mol": -29.5}
{"tautomer_a": "C=C(O)NCSCOC", "tautomer_b": "COCSCNC(C)=O", "delta_h_a_to_b_kj_per_mol": -105.5, "delta_g_a_to_b_kj_per_mol": -112.4}
{"tautomer_a": "COCSCN=C(C)O", "tautomer_b": "COCSCNC(C)=O", "delta_h_a_to_b_kj_per_mol": -51.3, "delta_g_a_to_b_kj_per_mol": -57.6}